## Bond strengths of Nc1ccnc(S)n1 (computed, isolated molecules, 298.15 K, from a machine-learned potential, ±0.5 kcal/mol)

bond	radicals formed	bond dissociation enthalpy (kcal/mol)
C-S	Nc1ccn[c]n1 + [SH]	87.1
S-H	Nc1ccnc([S])n1 + [H]	89.5
N-H	[NH]c1ccnc(S)n1 + [H]	100.9
C-H	Nc1c[c]nc(S)n1 + [H]	107.6
C-N	[NH2] + Sc1n[c]ccn1	108.2
C-H	Nc1[c]cnc(S)n1 + [H]	115.0